# Computed bond dissociation enthalpies (isolated molecules, 298.15 K, from a machine-learned potential, ±0.4 kcal/mol)

## OCC1CCN1

bond	radicals formed	bond dissociation enthalpy (kcal/mol)
C-C	[CH2]O + [CH]1CCN1	87.1
C-H	O[CH]C1CCN1 + [H]	92.8
C-H	OC[C]1CCN1 + [H]	95.1
N-H	OCC1CC[N]1 + [H]	95.9
C-H	OCC1C[CH]N1 + [H]	96.1
C-O	[OH] + [CH2]C1CCN1	96.5
C-H	OCC1[CH]CN1 + [H]	102.1
O-H	[O]CC1CCN1 + [H]	108.0

## OCCC1CCN1

bond	radicals formed	bond dissociation enthalpy (kcal/mol)
C-C	[CH2]O + [CH2]C1CCN1	89.1
C-C	[CH2]CO + [CH]1CCN1	90.4
C-H	O[CH]CC1CCN1 + [H]	92.3
C-H	OCC[C]1CCN1 + [H]	93.5
N-H	OCCC1CC[N]1 + [H]	94.9
C-H	OCCC1C[CH]N1 + [H]	95.3
C-O	[OH] + [CH2]CC1CCN1	97.0
C-H	OC[CH]C1CCN1 + [H]	99.5
C-H	OCCC1[CH]CN1 + [H]	101.2
O-H	[O]CCC1CCN1 + [H]	107.9

## SC1CCN1

bond	radicals formed	bond dissociation enthalpy (kcal/mol)
C-S	[SH] + [CH]1CCN1	73.4
S-H	[S]C1CCN1 + [H]	87.4
C-H	S[C]1CCN1 + [H]	90.5
C-H	SC1C[CH]N1 + [H]	94.7
N-H	SC1CC[N]1 + [H]	95.7
C-H	SC1[CH]CN1 + [H]	101.2

## [SiH3]C1CCN1

bond	radicals formed	bond dissociation enthalpy (kcal/mol)
C-Si	[SiH3] + [CH]1CCN1	78.4
C-H	[SiH3][C]1CCN1 + [H]	86.2
N-H	[SiH3]C1CC[N]1 + [H]	90.7
Si-H	[SiH2]C1CCN1 + [H]	91.8
C-H	[SiH3]C1C[CH]N1 + [H]	93.7
C-H	[SiH3]C1[CH]CN1 + [H]	99.3